A distorted molecule, calculated positions (Å) and forces (eV/Å, ±0.009). Atoms in the order of the SMILES, hydrogens last

CC(=O)N/C=N\CCN:

Energy above the relaxed shape: 0.294 eV

atom x y z Fx Fy Fz
C1 -1.745 -2.501 0.146 -3.227 1.616 -1.101
C2 -0.348 -2.266 0.352 3.626 -0.506 0.243
O3 0.470 -3.178 0.464 -0.771 0.442 0.042
N4 0.099 -0.954 0.357 -0.651 -0.489 0.079
C5 1.444 -0.616 0.347 -0.186 2.292 0.346
N6 1.917 0.585 0.514 -0.601 -1.666 -0.405
C7 0.978 1.648 0.820 1.573 1.495 0.457
C8 0.470 2.378 -0.405 -0.030 0.093 -0.222
N9 -0.365 1.471 -1.208 -0.951 1.203 -0.231
H10 -1.970 -2.608 -0.935 0.367 -0.164 0.506
H11 -2.396 -1.630 0.437 0.724 -0.701 -0.047
H12 -2.114 -3.360 0.652 0.018 -0.731 0.360
H13 -0.577 -0.246 0.138 -0.047 0.449 -0.044
H14 2.099 -1.428 0.188 0.628 -0.755 -0.108
H15 1.564 2.396 1.425 -0.567 -0.642 -0.502
H16 0.158 1.346 1.436 -0.713 -0.437 0.357
H17 -0.172 3.209 -0.090 0.228 -0.131 0.042
H18 1.318 2.797 -0.981 -0.308 -0.175 0.287
H19 0.235 0.905 -1.765 0.425 -0.519 -0.553
H20 -0.917 2.048 -1.867 0.465 -0.675 0.496

Bond to hydrogen, length, relaxed length, force on H away from its neighbour:
C1–H10 1.109 1.090 -0.552
C1–H11 1.126 1.088 -0.973
C1–H12 1.063 1.085 0.756
N4–H13 1.003 1.012 0.358
C5–H14 1.055 1.083 0.987
C7–H15 1.126 1.090 -0.991
C7–H16 1.069 1.096 0.876
C8–H17 1.096 1.089 -0.221
C8–H18 1.107 1.094 -0.451
N9–H19 0.995 1.013 0.861
N9–H20 1.035 1.011 -0.940